Geometry (computed, gas phase, Å, at the energy minimum)

44
C11H21F3N6OSSi
C -0.876 0.883 1.170
H 2.120 -2.900 -3.984
O 0.778 -1.629 1.500
N -3.527 4.830 2.365
C 1.130 1.757 -0.111
H -1.582 -1.131 -0.707
Si 1.429 -2.498 -1.654
H -0.633 -2.582 2.570
C 1.565 -2.111 -3.473
H -0.512 -4.044 -1.805
H 2.095 -1.171 -3.628
H 2.108 -0.725 0.369
C 3.126 -2.626 -0.901
F 0.278 2.045 -1.102
H -0.789 4.623 0.864
H -1.484 0.794 0.275
N 0.562 -1.199 -0.867
H 3.700 -1.707 -1.024
H 1.158 0.847 1.776
H -1.087 -2.245 0.889
C -2.491 2.591 1.849
H 0.469 -4.384 -0.377
H -2.981 2.196 2.741
N -3.162 6.115 2.094
N -2.038 6.154 1.464
S -1.424 -0.374 2.398
N -1.093 2.205 1.698
C 0.512 -4.109 -1.432
C 1.023 -0.732 0.400
C 0.606 0.689 0.846
C -0.767 -0.892 -1.393
C -0.572 -1.853 1.766
F 2.283 1.384 -0.678
H 3.676 -3.425 -1.402
H 3.083 -2.870 0.161
H -0.861 0.150 -1.696
F 1.384 2.910 0.526
N -1.656 4.877 1.307
H -0.930 -1.492 -2.287
H 1.004 -4.920 -1.972
H -3.041 2.215 0.984
H 0.593 -2.033 -3.961
C -2.576 4.079 1.864
H -0.601 2.311 2.578
SMILES: CN([C@@H]1OCS[C@@H](NCc2nnn[nH]2)[C@@H]1C(F)(F)F)[Si](C)(C)C

44
C11H21F3N6OSSi
S 0.103 -3.499 0.314
N -1.344 -0.764 -4.205
N -2.673 -2.428 -4.502
H -0.095 -3.242 -3.117
C -1.499 2.231 0.817
H 2.131 -1.446 0.415
H -1.198 -2.978 2.218
H -2.205 1.447 1.095
H 0.642 4.597 1.599
N -2.167 -0.421 -5.209
N 0.904 0.738 1.574
C 0.330 -0.372 0.913
H 2.383 1.363 2.908
F 0.894 0.875 -1.506
C -0.945 -2.704 -2.691
H 2.933 0.142 1.782
H -0.568 -0.032 0.388
C -0.440 2.355 3.675
H -1.117 1.549 3.962
C 2.083 0.455 2.389
H -0.939 3.305 3.874
H 0.434 2.302 4.325
N -0.423 -1.714 -1.758
Si 0.035 2.216 1.876
N -2.956 -1.425 -5.383
F 2.298 -0.599 -2.210
H 1.880 -0.311 3.138
H 2.065 3.643 2.000
O -0.067 -1.340 1.896
C 1.817 -0.010 -1.103
C 0.608 -2.201 -0.874
F 2.829 0.690 -0.583
H -0.641 -0.138 -3.849
H -1.607 -3.446 -2.242
H -1.703 -1.992 0.831
H 1.363 -2.687 -1.491
C -0.840 -2.385 1.381
H 1.413 3.594 0.364
C 1.141 3.644 1.419
H -1.269 2.135 -0.245
C 1.271 -1.039 -0.116
H -2.010 3.186 0.955
H -1.186 -1.299 -1.238
C -1.666 -1.994 -3.783
SMILES: CN([C@@H]1OCS[C@@H](NCc2nnn[nH]2)[C@H]1C(F)(F)F)[Si](C)(C)C